Geometry and vibrations (computed, gas phase, Å, at the energy minimum)

C=C/C=C/C(=O)CC, C7H10O:

Frequencies (harmonic, cm-1): 71, 84, 113, 163, 202, 229, 253, 323, 398, 529, 540, 641, 657, 790, 805, 887, 938, 965, 984, 1014, 1038, 1095, 1097, 1177, 1230, 1277, 1290, 1316, 1323, 1394, 1422, 1455, 1470, 1501, 1508, 1639, 1689, 1729, 3035, 3056, 3072, 3134, 3140, 3149, 3159, 3168, 3173, 3248
Zero-point energy: 398.2 kJ/mol
Entropy at 298.15 K (vibrations below 60 cm^-1 counted as 60): 393.1 J/(mol K)
Rotational constants (GHz): 5.226, 0.875, 0.756

18
C=C/C=C/C(=O)CC C7H10O
C 3.3399 0.2538 1.5143
C 2.1875 -0.4198 1.6154
C 1.0504 -0.1739 0.7495
C -0.1112 -0.8425 0.8439
C -1.2878 -0.6162 -0.0198
O -2.2967 -1.2739 0.1582
C -1.2133 0.4319 -1.1110
C -2.4991 0.5316 -1.9107
H 3.4702 1.0252 0.7669
H 4.1717 0.0500 2.1715
H 2.0737 -1.1890 2.3699
H 1.1736 0.5957 -0.0045
H -0.2451 -1.6130 1.5941
H -0.3681 0.1880 -1.7591
H -0.9675 1.3896 -0.6454
H -2.7389 -0.4213 -2.3764
H -2.4044 1.2862 -2.6892
H -3.3349 0.7976 -1.2678

C=C/C=C\C(=O)CC, C7H10O:

Frequencies (harmonic, cm-1): 31, 83, 127, 138, 209, 254, 308, 335, 348, 541, 556, 652, 712, 797, 834, 855, 945, 946, 1004, 1010, 1052, 1062, 1092, 1150, 1162, 1271, 1285, 1309, 1376, 1408, 1422, 1463, 1482, 1500, 1508, 1624, 1674, 1744, 3026, 3056, 3061, 3134, 3138, 3138, 3144, 3171, 3222, 3246
Zero-point energy: 398.4 kJ/mol
Entropy at 298.15 K (vibrations below 60 cm^-1 counted as 60): 391.0 J/(mol K)
Rotational constants (GHz): 6.629, 0.925, 0.820

18
C=C/C=C\C(=O)CC C7H10O
C 0.6351 3.0972 -2.0747
C 0.4407 2.0788 -1.2252
C 0.0079 0.7798 -1.7065
C -0.2217 -0.3316 -0.9795
C -0.0789 -0.4694 0.4896
O 0.2711 0.4379 1.2212
C -0.4037 -1.8429 1.0368
C -0.2337 -1.9425 2.5396
H 0.4746 2.9770 -3.1386
H 0.9572 4.0671 -1.7264
H 0.6008 2.1973 -0.1649
H -0.1441 0.7103 -2.7790
H -0.5426 -1.2242 -1.5023
H 0.2314 -2.5638 0.5138
H -1.4268 -2.0831 0.7332
H -0.4811 -2.9431 2.8885
H 0.7909 -1.7171 2.8267
H -0.8770 -1.2276 3.0477